Conformers of C=Cc1cncc(C(=O)OC)c1 (calculated, gas phase, atoms numbered as in the SMILES, hydrogens last, machine-learned potential, ±0.1 kcal/mol)

conformer: shape, energy above the lowest (kcal/mol)
1: C1-C2-C3-C4 -177°; C6-C7-C8-O9 -178°; C7-C8-O10-C11 180°, 0.00
2: C1-C2-C3-C4 179°; C6-C7-C8-O9 0°; C7-C8-O10-C11 -180°, 0.34
3: C1-C2-C3-C4 18°; C6-C7-C8-O9 180°; C7-C8-O10-C11 -180°, 0.42
4: C1-C2-C3-C4 18°; C6-C7-C8-O9 0°; C7-C8-O10-C11 180°, 0.76